## Computed bond strengths (isolated molecules, 298.15 K, from a machine-learned potential, ±0.5 kcal/mol)

### C=C(C)C1CC1Br

bond  radicals formed                          bond dissociation enthalpy (kcal/mol)
C-C   C=[C]C1CC1Br + [CH3] (methyl radical)    99.0
C-C   C=[C]C + BrC1[CH]C1                      107.1
C-Br  C=C(C)C1[CH]C1 + [Br] (bromine atom)     78.0
C-H   [CH]=C(C)C1CC1Br + [H] (hydrogen atom)   112.1
C-H   [CH2]C(=C)C1CC1Br + [H] (hydrogen atom)  89.5
C-H   C=C(C)[C]1CC1Br + [H] (hydrogen atom)    95.1
C-H   C=C(C)C1[CH]C1Br + [H] (hydrogen atom)   107.5
C-H   C=C(C)C1C[C]1Br + [H] (hydrogen atom)    105.5

### C=C(C)C1CC1N(C)C

bond  radicals formed                             bond dissociation enthalpy (kcal/mol)
C-C   C=[C]C1CC1N(C)C + [CH3] (methyl radical)    98.2
C-C   C=[C]C + CN(C)C1[CH]C1                      108.9
C-N   C=C(C)C1[CH]C1 + C[N]C                      90.6
C-N   C=C(C)C1CC1[N]C + [CH3] (methyl radical)    76.0
C-H   [CH]=C(C)C1CC1N(C)C + [H] (hydrogen atom)   112.2
C-H   [CH2]C(=C)C1CC1N(C)C + [H] (hydrogen atom)  89.5
C-H   C=C(C)[C]1CC1N(C)C + [H] (hydrogen atom)    97.6
C-H   C=C(C)C1[CH]C1N(C)C + [H] (hydrogen atom)   109.3
C-H   C=C(C)C1C[C]1N(C)C + [H] (hydrogen atom)    98.7
C-H   [CH2]N(C)C1CC1C(=C)C + [H] (hydrogen atom)  93.1